Computed positions (Å), a molecule relaxed and distorted. Atoms in the order of the SMILES, hydrogens last

CC(=O)NC=C=C[N+](=O)[O-]:

4.645 eV higher:
atom x y z
C1 2.396 -1.328 1.611
C2 1.951 0.018 1.033
O3 2.292 1.100 1.109
N4 0.558 -0.231 0.162
C5 0.109 0.945 -0.310
C6 -1.007 0.683 -1.151
C7 -1.968 0.691 -1.959
N8 -3.303 0.679 -1.262
O9 -4.175 0.492 -1.893
O10 -3.475 0.679 -0.106
H11 3.507 -1.361 1.618
H12 1.978 -2.160 1.502
H13 2.294 -1.129 2.656
H14 0.471 -1.221 0.211
H15 0.514 1.822 -0.068
H16 -2.063 0.532 -3.052

Relaxed:
atom x y z
C1 2.429 -1.272 1.687
C2 1.878 -0.047 1.011
O3 2.375 1.053 1.121
N4 0.740 -0.253 0.259
C5 0.099 0.805 -0.369
C6 -0.953 0.685 -1.138
C7 -2.021 0.601 -1.879
N8 -3.359 0.662 -1.269
O9 -4.297 0.619 -2.053
O10 -3.449 0.742 -0.056
H11 3.500 -1.312 1.507
H12 1.966 -2.193 1.344
H13 2.273 -1.172 2.759
H14 0.343 -1.175 0.195
H15 0.547 1.769 -0.168
H16 -2.070 0.489 -2.950